## Conformers, calculated (gas phase, atoms numbered as in the SMILES, hydrogens last, from a machine-learned potential, ±0.4 kJ/mol)

### C=C(C)c1ccc(-c2ccncc2)o1

conformer	shape	relative energy (kJ/mol)
1	C1-C2-C4-C5 180°; C6-C7-C8-C9 0°	0.0
2	C1-C2-C4-C5 0°; C6-C7-C8-C9 0°	6.0

### CC[C@]1(N(C)[C@H]2N[C@H]3CCSCC[C@@H]3[C@H]2C(F)(F)F)CCCS1

conformer	shape	relative energy (kJ/mol)
1	C1-C2-C3-N4 50°; C2-C3-N4-C5 -162°; C3-N4-C6-N7 104°; C14-C15-C16-F17 180°	0.0
2	C1-C2-C3-N4 -62°; C2-C3-N4-C5 85°; C3-N4-C6-N7 104°; C14-C15-C16-F17 58°	13.5
3	C1-C2-C3-N4 55°; C2-C3-N4-C5 -164°; C3-N4-C6-N7 100°; C14-C15-C16-F17 -61°	13.7
4	C1-C2-C3-N4 172°; C2-C3-N4-C5 22°; C3-N4-C6-N7 148°; C14-C15-C16-F17 60°	14.2
5	C1-C2-C3-N4 -169°; C2-C3-N4-C5 -48°; C3-N4-C6-N7 93°; C14-C15-C16-F17 57°	22.5